Calculated vibrations of C[C@@H](O)/C=C\C=O, C5H8O2 (isolated molecules, harmonic)

Vibrational wavenumbers, cm⁻¹: 80, 139, 200, 249, 259, 352, 377, 466, 502, 595, 747, 804, 887, 938, 975, 1007, 1032, 1091, 1101, 1159, 1241, 1307, 1351, 1400, 1420, 1439, 1458, 1494, 1508, 1656, 1736, 2969, 3013, 3045, 3123, 3142, 3149, 3180, 3751
Zero-point energy: 3.369 eV
Entropy at 298.15 K (vibrations below 60 cm^-1 counted as 60): 355.4 J/(mol K)
Rotational constants (GHz): 4.936, 1.888, 1.510